Electron affinities of radicals, calculated (isolated molecules, 298.15 K, machine-learned potential, ±0.017 eV)

{"radical": "[CH2]C(=O)[SiH2]C", "anion": "[CH2-]C(=O)[SiH2]C", "electron_affinity_ev": 2.196}
{"radical": "C[SiH2]C([NH])=O", "anion": "C[SiH2]C([NH-])=O", "electron_affinity_ev": 2.803}
{"radical": "C[SiH2][CH]C(C)=O", "anion": "C[SiH2][CH-]C(C)=O", "electron_affinity_ev": 2.298}
{"radical": "C[SiH2]C[O]", "anion": "C[SiH2]C[O-]", "electron_affinity_ev": 1.697}
{"radical": "C[SiH2][NH]", "anion": "C[SiH2][NH-]", "electron_affinity_ev": 2.040}
{"radical": "C[SiH2][O]", "anion": "C[SiH2][O-]", "electron_affinity_ev": 3.246}